Calculated conformers (gas phase, atoms numbered as in the SMILES, hydrogens last, from a machine-learned potential, ±0.4 kJ/mol)

O=[N+]([O-])C[C@@H](F)C(F)F

| conformer | shape | relative energy (kJ/mol) |
| --- | --- | --- |
| 1 | O1-N2-C4-C5 42°; N2-C4-C5-F6 69°; C4-C5-C7-F8 68° | 0.0 |
| 2 | O1-N2-C4-C5 130°; N2-C4-C5-F6 -54°; C4-C5-C7-F8 168° | 3.7 |
| 3 | O1-N2-C4-C5 46°; N2-C4-C5-F6 65°; C4-C5-C7-F8 174° | 3.9 |
| 4 | O1-N2-C4-C5 139°; N2-C4-C5-F6 161°; C4-C5-C7-F8 63° | 7.3 |
| 5 | O1-N2-C4-C5 -135°; N2-C4-C5-F6 68°; C4-C5-C7-F8 -57° | 8.4 |

O=[N+]([O-])C[C@@H](F)CCl

| conformer | shape | relative energy (kJ/mol) |
| --- | --- | --- |
| 1 | O1-N2-C4-C5 45°; N2-C4-C5-F6 66°; C4-C5-C7-Cl8 68° | 0.0 |
| 2 | O1-N2-C4-C5 49°; N2-C4-C5-F6 68°; C4-C5-C7-Cl8 -53° | 2.2 |
| 3 | O1-N2-C4-C5 113°; N2-C4-C5-F6 -55°; C4-C5-C7-Cl8 65° | 2.7 |
| 4 | O1-N2-C4-C5 -130°; N2-C4-C5-F6 63°; C4-C5-C7-Cl8 176° | 6.7 |
| 5 | O1-N2-C4-C5 107°; N2-C4-C5-F6 172°; C4-C5-C7-Cl8 175° | 6.9 |

O=[N+]([O-])C[C@@H](F)Cl

| conformer | shape | relative energy (kJ/mol) |
| --- | --- | --- |
| 1 | O1-N2-C4-C5 44°; N2-C4-C5-F6 65° | 0.0 |
| 2 | O1-N2-C4-C5 134°; N2-C4-C5-F6 174° | 2.9 |
| 3 | O1-N2-C4-C5 71°; N2-C4-C5-F6 -70° | 13.0 |